Bonds broken and formed (computed, isolated molecules, 298.15 K, bond dissociation enthalpies in kJ/mol, ±3 kJ/mol)

C#Cc1cccc(NC(=O)CC(N)=O)c1 + chlorine, ClCl → NC(=O)Cl + C#Cc1cccc(NC(=O)CCl)c1: ΔH -84 kJ/mol
  broken: C-C in C#Cc1cccc(NC(=O)CC(N)=O)c1 360, Cl-Cl in chlorine, ClCl 242
  formed: C-Cl in NC(=O)Cl 353, C-Cl in C#Cc1cccc(NC(=O)CCl)c1 333

C#Cc1cccc(NC(=O)CC)c1 + hydrogen chloride, Cl → C#Cc1cccc(NC(=O)C(C)Cl)c1 + hydrogen, [H][H]: ΔH 60 kJ/mol
  broken: C-H in C#Cc1cccc(NC(=O)CC)c1 389, Cl-H in hydrogen chloride, Cl 431
  formed: C-Cl in C#Cc1cccc(NC(=O)C(C)Cl)c1 325, H-H in hydrogen, [H][H] 435